**Effects of one substituent, calculated (gas phase, 298.15 K, machine-learned potential, ±0.02 eV)**

Addition of hydrogen cyanide to the carbonyl group with C#N:

substituent     molecule         product              reaction enthalpy (eV)
methoxymethyl   COCC(=O)CF       COCC(O)(C#N)CF       -0.622
carboxy         O=C(O)C(=O)CF    N#CC(O)(CF)C(=O)O    -0.606
oxiranyl        O=C(CF)C1CO1     N#CC(O)(CF)C1CO1     -0.599
fluoromethyl    O=C(CF)CF        N#CC(O)(CF)CF        -0.584
ethyl           CCC(=O)CF        CCC(O)(C#N)CF        -0.493
phenyl          O=C(CF)c1ccccc1  N#CC(O)(CF)c1ccccc1  -0.489
2-hydroxyethyl  O=C(CF)CCO       N#CC(O)(CF)CCO       -0.473
ethynyl         C#CC(=O)CF       C#CC(O)(C#N)CF       -0.421

Bond dissociation enthalpy:

substituent      molecule                    product                               bond dissociation enthalpy (eV)
methylthio       CSCNS(=O)(=O)CCO            [CH2]SC + [NH]S(=O)(=O)CCO            3.508
formyl           O=CCNS(=O)(=O)CCO           [CH2]C=O + [NH]S(=O)(=O)CCO           3.532
methoxycarbonyl  COC(=O)CNS(=O)(=O)CCO       [CH2]C(=O)OC + [NH]S(=O)(=O)CCO       3.654
acetamido        CC(=O)NCNS(=O)(=O)CCO       [CH2]NC(C)=O + [NH]S(=O)(=O)CCO       3.742
methyl           CCNS(=O)(=O)CCO             [CH2]C + [NH]S(=O)(=O)CCO             3.842
nitro            O=[N+]([O-])CNS(=O)(=O)CCO  [CH2][N+](=O)[O-] + [NH]S(=O)(=O)CCO  3.846
methylsulfonyl   CS(=O)(=O)CNS(=O)(=O)CCO    [CH2]S(C)(=O)=O + [NH]S(=O)(=O)CCO    3.945
hydroxy          O=S(=O)(CCO)NCO             [NH]S(=O)(=O)CCO + [CH2]O             3.970

Proton affinity:

substituent    molecule                  product                       proton affinity (eV)
fluoro         CN(C)N1CCC(F)CC1          CN(C)[NH+]1CCC(F)CC1          9.860
ethynyl        C#CC1CCN(N(C)C)CC1        C#CC1CC[NH+](N(C)C)CC1        9.983
vinyl          C=CC1CCN(N(C)C)CC1        C=CC1CC[NH+](N(C)C)CC1        9.993
methylthio     CSC1CCN(N(C)C)CC1         CSC1CC[NH+](N(C)C)CC1         10.013
benzyl         CN(C)N1CCC(Cc2ccccc2)CC1  CN(C)[NH+]1CCC(Cc2ccccc2)CC1  10.070
acetamido      CC(=O)NC1CCN(N(C)C)CC1    CC(=O)NC1CC[NH+](N(C)C)CC1    10.116
hydroxymethyl  CN(C)N1CCC(CO)CC1         CN(C)[NH+]1CCC(CO)CC1         10.131
cyclopropyl    CN(C)N1CCC(C2CC2)CC1      CN(C)[NH+]1CCC(C2CC2)CC1      10.319